A distorted molecule, calculated positions (Å), relaxed positions (Å), forces (eV/Å, ±0.009) and work on the way back, half of force times distance (eV). Atoms in the order of the SMILES, hydrogens last

FCC1=C[C@H](F)C1

13
positions, relaxed positions, forces, work
F -0.723 -0.072 2.459 -0.704 -0.038 2.544 1.702 0.081 1.743 0.092
C -0.881 -0.866 1.347 -1.053 -0.739 1.395 -7.287 16.090 -2.739 1.583
C -0.217 -0.107 0.227 -0.325 -0.177 0.233 -10.886 -4.778 4.050 0.767
C -0.755 0.368 -0.840 -0.701 0.302 -0.962 7.473 2.229 0.199 0.116
C 0.722 0.862 -1.297 0.697 0.725 -1.321 -3.665 -13.562 -0.305 0.978
F 1.323 0.081 -2.438 1.235 0.139 -2.451 -1.305 1.600 1.692 0.093
C 1.009 0.126 -0.025 1.154 0.084 0.017 9.579 0.309 -2.469 0.636
H -0.742 -1.716 1.526 -0.782 -1.782 1.559 2.290 -12.812 2.430 0.417
H -2.260 -0.483 1.368 -2.130 -0.658 1.264 3.535 -2.237 -1.309 0.494
H -1.492 0.404 -1.389 -1.651 0.406 -1.466 -7.880 0.291 -4.595 0.804
H 0.991 1.714 -1.387 0.859 1.798 -1.400 3.019 10.693 -1.356 0.259
H 1.512 0.611 0.650 1.643 0.744 0.731 2.600 3.859 4.047 0.591
H 1.657 -0.700 0.057 1.757 -0.807 -0.144 0.824 -1.764 -1.385 0.275

Sum of the work: 7.104 eV. Energy above the relaxed shape: 6.780 eV